# Calculated electron affinities of radicals (gas phase, 298.15 K, machine-learned potential, ±0.5 kcal/mol)

radical	anion	electron affinity (kcal/mol)
[O]C(C=CCc1ccccc1)CF	[O-]C(C=CCc1ccccc1)CF	58.2
[O]C(C=Cc1ccccc1)C1CO1	[O-]C(C=Cc1ccccc1)C1CO1	59.5
[O]C(O)C=Cc1ccco1	[O-]C(O)C=Cc1ccco1	62.1
[O]C(C=COc1ccccc1)c1ccc(Cl)cc1	[O-]C(C=COc1ccccc1)c1ccc(Cl)cc1	64.5
[O]C(C=CCF)CCl	[O-]C(C=CCF)CCl	64.9
[O]C(F)C=Cc1ccc(Cl)cc1	[O-]C(F)C=Cc1ccc(Cl)cc1	71.4
[O]C(C=CCl)Oc1ccccc1	[O-]C(C=CCl)Oc1ccccc1	76.3